Bonds broken and formed, calculated (isolated molecules, 298.15 K, bond dissociation enthalpies in kJ/mol, ±2 kJ/mol)

CC1CCC(C(N)=O)CC1 + OO (hydrogen peroxide) → CC1CCC(O)CC1 + NC(=O)O: ΔH -287 kJ/mol
  broken: C-C in CC1CCC(C(N)=O)CC1 362, O-O in OO (hydrogen peroxide) 210
  formed: C-O in CC1CCC(O)CC1 402, C-O in NC(=O)O 457